# Calculated isomers of C4H8O (isolated molecules, 298.15 K, ±0.2 kcal/mol)

isomer: ΔH relative to the lowest isomer listed (kcal/mol)
CC(C)C=O: 0.0
C=C[C@H](C)O: 11.4
CCCC=O: 1.2
C/C=C/CO: 12.9
C[C@H]1CCO1: 21.4
C/C=C(/C)O: 4.7